Computed reaction thermochemistry (isolated molecules, 298.15 K, from a machine-learned potential, ±0.02 eV):

reaction: heat of reaction (eV); Gibbs energy of reaction (eV)
CP(C)CC(O)CO + methane, C → CC(O)CO + CP(C)C: 0.104; 0.028
CS(=O)(=O)CCN + chlorine, ClCl → NCCS(=O)(=O)CCl + hydrogen chloride, Cl: -0.987; -0.964
O=[N+]([O-])CNCO → O=CNC[N+](=O)[O-] + hydrogen, [H][H]: 0.254; -0.142
Oc1cc(Br)on1 + hydrogen chloride, Cl → Oc1cc(Cl)on1 + hydrogen bromide, Br: 0.031; 0.032
OC=Cc1ccccc1 + water, O → OC(O)Cc1ccccc1: -0.609; -0.118
OB(O)c1cocc1F + nitric acid, O[N+](=O)[O-] → O=[N+]([O-])c1occ(F)c1B(O)O + water, O: -1.071; -0.985